# Bond lengths and angles of COc1ccc([C@@H](CC#N)C(=O)O)cc1 (computed, isolated molecules, atoms numbered as in the SMILES, hydrogens last)

bond: length (Å)
- C1-O2: 1.415
- O2-C3: 1.357
- C3:C4: 1.391
- C4:C5: 1.394
- C5:C6: 1.386
- C6-C7: 1.514
- C7-C8: 1.535
- C8-C9: 1.462
- C9#N10: 1.156
- C7-C11: 1.511
- C11=O12: 1.204
- C11-O13: 1.343
- C6:C14: 1.399
- C14:C15: 1.382
- C15:C3: 1.397

angle: value (degrees)
- C1-O2-C3: 116.9
- O2-C3-C4: 124.5
- O2-C3-C15: 115.7
- C4-C3-C15: 119.8
- C3-C4-C5: 119.4
- C4-C5-C6: 121.3
- C5-C6-C7: 120.7
- C5-C6-C14: 118.7
- C7-C6-C14: 120.6
- C6-C7-C8: 112.1
- C6-C7-C11: 109.7
- C8-C7-C11: 108.9
- C7-C8-C9: 110.7
- C8-C9-N10: 178.4